Calculated bond dissociation enthalpy by substituent (isolated molecules, 298.15 K, machine-learned potential, ±0.5 kcal/mol):

| substituent | molecule | product | bond dissociation enthalpy (kcal/mol) |
| --- | --- | --- | --- |
| cyano | CC(=O)OC(C#N)CCCl | CC(=O)O[CH]C#N + [CH2]CCl | 81.4 |
| cyclopropyl | CC(=O)OC(CCCl)C1CC1 | CC(=O)O[CH]C1CC1 + [CH2]CCl | 88.0 |
| amino | CC(=O)OC(N)CCCl | CC(=O)O[CH]N + [CH2]CCl | 89.6 |
| propargyl | C#CCC(CCCl)OC(C)=O | C#CC[CH]OC(C)=O + [CH2]CCl | 90.9 |
| hydroxy | CC(=O)OC(O)CCCl | CC(=O)O[CH]O + [CH2]CCl | 91.4 |